**Conformers of N#CCC(O)(O)Cc1ccc(C#N)cc1, computed (isolated molecules, atoms numbered as in the SMILES, hydrogens last, machine-learned potential, ±0.4 kJ/mol)**

conformer,shape,energy above the lowest (kJ/mol)
1,C2-C3-C4-O5 52°; C3-C4-O5-H18 -61°; C3-C4-O6-H19 180°; C3-C4-C7-C8 172°; C4-C7-C8-C9 -96°,0.0
2,C2-C3-C4-O5 61°; C3-C4-O5-H18 66°; C3-C4-O6-H19 174°; C3-C4-C7-C8 -171°; C4-C7-C8-C9 95°,1.9
3,C2-C3-C4-O5 174°; C3-C4-O5-H18 64°; C3-C4-O6-H19 174°; C3-C4-C7-C8 54°; C4-C7-C8-C9 -102°,2.3
4,C2-C3-C4-O5 179°; C3-C4-O5-H18 174°; C3-C4-O6-H19 -58°; C3-C4-C7-C8 52°; C4-C7-C8-C9 -102°,4.4
5,C2-C3-C4-O5 -51°; C3-C4-O5-H18 56°; C3-C4-O6-H19 -166°; C3-C4-C7-C8 -51°; C4-C7-C8-C9 -73°,4.8